Bond dissociation enthalpy by substituent (calculated, isolated molecules, 298.15 K, ±2 kJ/mol)

substituent: molecule, product, bond dissociation enthalpy (kJ/mol)
- methoxy: COCO[N+](=O)[O-], COC[O] + O=[N+][O-], 162
- dihydroxyboryl: O=[N+]([O-])OCB(O)O, O=[N+][O-] + [O]CB(O)O, 164
- mercapto: O=[N+]([O-])OCS, O=[N+][O-] + [O]CS, 167
- propargyl: C#CCCO[N+](=O)[O-], C#CCC[O] + O=[N+][O-], 170
- 4-cyanophenyl: N#Cc1ccc(CO[N+](=O)[O-])cc1, N#Cc1ccc(C[O])cc1 + O=[N+][O-], 170
- carboxymethyl: O=C(O)CCO[N+](=O)[O-], [O]CCC(=O)O + O=[N+][O-], 171
- 4-chlorophenyl: O=[N+]([O-])OCc1ccc(Cl)cc1, O=[N+][O-] + [O]Cc1ccc(Cl)cc1, 172
- isopropenyl: C=C(C)CO[N+](=O)[O-], C=C(C)C[O] + O=[N+][O-], 172
- cyclobutyl: O=[N+]([O-])OCC1CCC1, O=[N+][O-] + [O]CC1CCC1, 173
- aminomethyl: NCCO[N+](=O)[O-], NCC[O] + O=[N+][O-], 173
- ethyl: CCCO[N+](=O)[O-], CCC[O] + O=[N+][O-], 174
- 2-furyl: O=[N+]([O-])OCc1ccco1, O=[N+][O-] + [O]Cc1ccco1, 175

- isopropyl: CC(C)c1ccc([SiH3])[nH]1, CC(C)c1c[c]c([SiH3])[nH]1 + [H], 495
- H: [SiH3]c1ccc[nH]1, [SiH3]c1[c]cc[nH]1 + [H], 496
- benzyl: [SiH3]c1ccc(Cc2ccccc2)[nH]1, [SiH3]c1[c]cc(Cc2ccccc2)[nH]1 + [H], 496
- hydroxymethyl: OCc1ccc([SiH3])[nH]1, OCc1c[c]c([SiH3])[nH]1 + [H], 496
- isopropenyl: C=C(C)c1ccc([SiH3])[nH]1, C=C(C)c1c[c]c([SiH3])[nH]1 + [H], 497
- vinyl: C=Cc1ccc([SiH3])[nH]1, C=Cc1c[c]c([SiH3])[nH]1 + [H], 497